Conformers of C[Si](C)(C)C1(NS(=O)(=O)c2nnns2)CCCC1 (calculated, gas phase, atoms numbered as in the SMILES, hydrogens last, ±0.004 eV):

| conformer | shape | ΔE (eV) |
| --- | --- | --- |
| 1 | C1-Si2-C5-N6 44°; Si2-C5-N6-S7 93°; C5-N6-S7-O8 -165°; N6-S7-C10-N11 50° | 0.000 |
| 2 | C1-Si2-C5-N6 54°; Si2-C5-N6-S7 172°; C5-N6-S7-O8 171°; N6-S7-C10-N11 -46° | 0.049 |
| 3 | C1-Si2-C5-N6 64°; Si2-C5-N6-S7 -125°; C5-N6-S7-O8 -172°; N6-S7-C10-N11 -77° | 0.051 |
| 4 | C1-Si2-C5-N6 -179°; Si2-C5-N6-S7 105°; C5-N6-S7-O8 -34°; N6-S7-C10-N11 24° | 0.074 |
| 5 | C1-Si2-C5-N6 -51°; Si2-C5-N6-S7 -159°; C5-N6-S7-O8 39°; N6-S7-C10-N11 74° | 0.099 |